## Calculated enthalpies of homolysis (isolated molecules, 298.15 K, some bonds left out, ±0.5 kcal/mol)

### C#CCCCN

| bond | radicals formed | enthalpy of homolysis (kcal/mol) |
| --- | --- | --- |
| C-C | [C]#C + [CH2]CCN | 125.6 |
| C-C | C#C[CH2] + [CH2]CN | 79.2 |
| C-C | C#CC[CH2] + [CH2]N | 83.4 |
| C-N | C#CCC[CH2] + [NH2] | 86.0 |
| C-H | [C]#CCCCN + [H] | 132.9 |
| C-H | C#C[CH]CCN + [H] | 89.3 |
| C-H | C#CC[CH]CN + [H] | 100.4 |
| C-H | C#CCC[CH]N + [H] | 91.9 |
| N-H | C#CCCC[NH] + [H] | 99.2 |

### CP(C)C1CNCSC1

| bond | radicals formed | enthalpy of homolysis (kcal/mol) |
| --- | --- | --- |
| C-P | [CH3] + C[P]C1CNCSC1 | 74.1 |
| C-P | C[P]C + [CH]1CNCSC1 | 68.2 |
| C-H | [CH2]P(C)C1CNCSC1 + [H] | 94.8 |
| C-H | CP(C)[C]1CNCSC1 + [H] | 90.9 |
| N-H | CP(C)C1C[N]CSC1 + [H] | 93.0 |
| C-H | CP(C)C1CN[CH]SC1 + [H] | 90.0 |
| C-H | CP(C)C1[CH]SCNC1 + [H] | 90.8 |

### OCc1cnc(F)cn1

| bond | radicals formed | enthalpy of homolysis (kcal/mol) |
| --- | --- | --- |
| C-O | [OH] + [CH2]c1cnc(F)cn1 | 83.0 |
| C-C | [CH2]O + Fc1cn[c]cn1 | 98.4 |
| C-F | OCc1cn[c]cn1 + [F] | 125.3 |
| O-H | [O]Cc1cnc(F)cn1 + [H] | 105.9 |
| C-H | O[CH]c1cnc(F)cn1 + [H] | 79.4 |
| C-H | OCc1[c]nc(F)cn1 + [H] | 108.5 |
| C-H | OCc1cnc(F)[c]n1 + [H] | 109.0 |

### COc1nncs1

| bond | radicals formed | enthalpy of homolysis (kcal/mol) |
| --- | --- | --- |
| C-O | [CH3] + [O]c1nncs1 | 63.9 |
| C-O | C[O] + [c]1nncs1 | 105.7 |
| C-H | [CH2]Oc1nncs1 + [H] | 100.2 |
| C-H | COc1nn[c]s1 + [H] | 112.9 |

### CC(=O)N1CCCSC1

| bond | radicals formed | enthalpy of homolysis (kcal/mol) |
| --- | --- | --- |
| C-C | [CH3] + O=[C]N1CCCSC1 | 87.4 |
| C-N | C[C]=O + C1C[N]CSC1 | 90.8 |
| C-H | [CH2]C(=O)N1CCCSC1 + [H] | 99.5 |
| C-H | CC(=O)N1[CH]CCSC1 + [H] | 94.4 |
| C-H | CC(=O)N1C[CH]CSC1 + [H] | 99.8 |
| C-H | CC(=O)N1CC[CH]SC1 + [H] | 93.8 |
| C-H | CC(=O)N1[CH]SCCC1 + [H] | 91.5 |

### OCC#CCS

| bond | radicals formed | enthalpy of homolysis (kcal/mol) |
| --- | --- | --- |
| C-O | [OH] + [CH2]C#CCS | 80.3 |
| C-C | [CH2]O + [C]#CCS | 119.6 |
| C-C | [C]#CCO + [CH2]S | 116.6 |
| C-S | [CH2]C#CCO + [SH] | 61.5 |
| O-H | [O]CC#CCS + [H] | 106.3 |
| C-H | O[CH]C#CCS + [H] | 83.3 |
| C-H | OCC#C[CH]S + [H] | 83.2 |
| S-H | OCC#CC[S] + [H] | 87.6 |

### COC(=O)CC=CCl

| bond | radicals formed | enthalpy of homolysis (kcal/mol) |
| --- | --- | --- |
| C-O | [CH3] + [O]C(=O)CC=CCl | 88.6 |
| C-O | C[O] + O=[C]CC=CCl | 100.8 |
| C-C | CO[C]=O + [CH2]C=CCl | 77.7 |
| C-C | [CH2]C(=O)OC + [CH]=CCl | 98.5 |
| C-Cl | [CH]=CCC(=O)OC + [Cl] | 96.0 |
| C-H | [CH2]OC(=O)CC=CCl + [H] | 99.5 |
| C-H | COC(=O)[CH]C=CCl + [H] | 81.0 |
| C-H | COC(=O)C[C]=CCl + [H] | 110.9 |
| C-H | COC(=O)CC=[C]Cl + [H] | 109.9 |

### CCC1CC(Br)CO1

| bond | radicals formed | enthalpy of homolysis (kcal/mol) |
| --- | --- | --- |
| C-C | [CH3] + [CH2]C1CC(Br)CO1 | 90.6 |
| C-C | [CH2]C + BrC1C[CH]OC1 | 86.1 |
| C-Br | CCC1C[CH]CO1 + [Br] | 68.7 |
| C-H | [CH2]CC1CC(Br)CO1 + [H] | 101.4 |
| C-H | C[CH]C1CC(Br)CO1 + [H] | 99.9 |
| C-H | CC[C]1CC(Br)CO1 + [H] | 93.4 |
| C-H | CCC1[CH]C(Br)CO1 + [H] | 95.5 |
| C-H | CCC1C[C](Br)CO1 + [H] | 96.9 |
| C-H | CCC1CC(Br)[CH]O1 + [H] | 87.3 |